**Calculated enthalpies of homolysis (gas phase, 298.15 K, ±2 kJ/mol)**

NC(O)C=CC(=O)C=O

bond  radicals formed                             enthalpy of homolysis (kJ/mol)
C-N   [NH2] (amino radical) + O=CC(=O)C=C[CH]O    243
C-H   N[C](O)C=CC(=O)C=O + [H] (hydrogen atom)    277
C-O   N[CH]C=CC(=O)C=O + [OH] (hydroxyl radical)  291
C-C   NC(O)C=C[C]=O + [CH]=O (formyl radical)     305
C-H   NC(O)C=CC(=O)[C]=O + [H] (hydrogen atom)    368
C-C   [CH]=CC(N)O + O=[C]C=O                      402
C-C   N[CH]O + [CH]=CC(=O)C=O                     408
N-H   [NH]C(O)C=CC(=O)C=O + [H] (hydrogen atom)   428
O-H   NC([O])C=CC(=O)C=O + [H] (hydrogen atom)    446
C-H   NC(O)[C]=CC(=O)C=O + [H] (hydrogen atom)    454
C-H   NC(O)C=[C]C(=O)C=O + [H] (hydrogen atom)    456

C=CC1CCN(C(C)(C)C)CC1

bond  radicals formed                                  enthalpy of homolysis (kJ/mol)
C-N   C=CC1CC[N]CC1 + C[C](C)C (tert-butyl radical)    317
C-C   C=CC1CCN([C](C)C)CC1 + [CH3] (methyl radical)    338
C-H   C=C[C]1CCN(C(C)(C)C)CC1 + [H] (hydrogen atom)    351
C-H   C=CC1C[CH]N(C(C)(C)C)CC1 + [H] (hydrogen atom)   382
C-C   [CH]=C (vinyl radical) + CC(C)(C)N1CC[CH]CC1     419
C-H   C=CC1[CH]CN(C(C)(C)C)CC1 + [H] (hydrogen atom)   421
C-H   [CH2]C(C)(C)N1CCC(C=C)CC1 + [H] (hydrogen atom)  425
C-H   C=[C]C1CCN(C(C)(C)C)CC1 + [H] (hydrogen atom)    451
C-H   [CH]=CC1CCN(C(C)(C)C)CC1 + [H] (hydrogen atom)   464

C=CCC#CCCF

bond  radicals formed                       enthalpy of homolysis (kJ/mol)
C-H   C=C[CH]C#CCCF + [H] (hydrogen atom)   330
C-C   [CH2]C#CCC=C + [CH2]F                 337
C-C   [CH]=C (vinyl radical) + [CH2]C#CCCF  373
C-H   C=CCC#C[CH]CF + [H] (hydrogen atom)   377
C-H   C=CCC#CC[CH]F + [H] (hydrogen atom)   421
C-H   C=[C]CC#CCCF + [H] (hydrogen atom)    457
C-C   [CH2]C=C (allyl radical) + [C]#CCCF   460
C-H   [CH]=CCC#CCCF + [H] (hydrogen atom)   469
C-F   [CH2]CC#CCC=C + [F] (fluorine atom)   475
C-C   [C]#CCC=C + [CH2]CF                   524

Fc1ccncc1Br

bond  radicals formed                      enthalpy of homolysis (kJ/mol)
C-Br  Fc1[c]cncc1 + [Br] (bromine atom)    343
C-H   Fc1c[c]ncc1Br + [H] (hydrogen atom)  454
C-H   Fc1ccn[c]c1Br + [H] (hydrogen atom)  455
C-H   Fc1[c]cncc1Br + [H] (hydrogen atom)  483
C-F   [F] (fluorine atom) + Brc1[c]ccnc1   524

CON1CCN(C2CC2)CC1

bond  radicals formed                              enthalpy of homolysis (kJ/mol)
C-O   [CH3] (methyl radical) + [O]N1CCN(C2CC2)CC1  227
N-O   C[O] (methoxy radical) + C1CN(C2CC2)CC[N]1   233
C-N   CON1CC[N]CC1 + [CH]1CC1                      384
C-H   CON1C[CH]N(C2CC2)CC1 + [H] (hydrogen atom)   397
C-H   CON1[CH]CN(C2CC2)CC1 + [H] (hydrogen atom)   403
C-H   [CH2]ON1CCN(C2CC2)CC1 + [H] (hydrogen atom)  404
C-H   CON1CCN([C]2CC2)CC1 + [H] (hydrogen atom)    417
C-H   CON1CCN(C2[CH]C2)CC1 + [H] (hydrogen atom)   458

CN(C#N)c1nn[nH]n1

bond  radicals formed                              enthalpy of homolysis (kJ/mol)
C-N   [CH3] (methyl radical) + N#C[N]c1nn[nH]n1    309
C-H   [CH2]N(C#N)c1nn[nH]n1 + [H] (hydrogen atom)  406
C-N   C[N]C#N + [c]1nn[nH]n1                       414
N-H   CN(C#N)C1=N[N]N=N1 + [H] (hydrogen atom)     422
C-N   C[N]c1nn[nH]n1 + [C]#N                       425

CC(=O)C1CCCCC1Cl

bond  radicals formed                             enthalpy of homolysis (kJ/mol)
C-C   C[C]=O (acetyl radical) + ClC1[CH]CCCC1     341
C-C   [CH3] (methyl radical) + O=[C]C1CCCCC1Cl    357
C-Cl  CC(=O)C1[CH]CCCC1 + [Cl] (chlorine atom)    361
C-H   CC(=O)[C]1CCCCC1Cl + [H] (hydrogen atom)    378
C-H   [CH2]C(=O)C1CCCCC1Cl + [H] (hydrogen atom)  407
C-H   CC(=O)C1CCCC[C]1Cl + [H] (hydrogen atom)    409
C-H   CC(=O)C1C[CH]CCC1Cl + [H] (hydrogen atom)   415
C-H   CC(=O)C1CC[CH]CC1Cl + [H] (hydrogen atom)   416
C-H   CC(=O)C1CCC[CH]C1Cl + [H] (hydrogen atom)   417
C-H   CC(=O)C1[CH]CCCC1Cl + [H] (hydrogen atom)   418

CC(CC(=O)O)CC1CC1

bond  radicals formed                              enthalpy of homolysis (kJ/mol)
C-C   C[CH]CC1CC1 + [CH2]C(=O)O                    356
C-C   C[CH]CC(=O)O + [CH2]C1CC1                    358
C-C   [CH3] (methyl radical) + O=C(O)C[CH]CC1CC1   374
C-C   [CH2]C(C)CC1CC1 + O=[C]O                     392
C-H   CC([CH]C(=O)O)CC1CC1 + [H] (hydrogen atom)   394
C-H   CC([CH]C1CC1)CC(=O)O + [H] (hydrogen atom)   406
C-H   C[C](CC(=O)O)CC1CC1 + [H] (hydrogen atom)    407
C-C   [CH2]C(C)CC(=O)O + [CH]1CC1                  413
C-H   [CH2]C(CC(=O)O)CC1CC1 + [H] (hydrogen atom)  426
C-H   CC(C[C]1CC1)CC(=O)O + [H] (hydrogen atom)    442
C-H   CC(CC(=O)O)CC1[CH]C1 + [H] (hydrogen atom)   456
O-H   CC(CC([O])=O)CC1CC1 + [H] (hydrogen atom)    456
C-O   CC(C[C]=O)CC1CC1 + [OH] (hydroxyl radical)   458